Interaction energies, calculated (isolated molecules, molecules kept rigid in the shapes that they have in contact, zero with the same shapes far apart, ±0.4 kJ/mol):

C[C@@H](S)C#N and dimethylamine, CNC, S···C

{"distance_angstrom": 3.42, "energy_kj_per_mol": -14}
{"distance_angstrom": 3.62, "energy_kj_per_mol": -24}
{"distance_angstrom": 3.82, "energy_kj_per_mol": -26}
{"distance_angstrom": 4.02, "energy_kj_per_mol": -25}
{"distance_angstrom": 4.22, "energy_kj_per_mol": -22}
{"distance_angstrom": 4.52, "energy_kj_per_mol": -17}
{"distance_angstrom": 4.82, "energy_kj_per_mol": -13}
{"distance_angstrom": 5.32, "energy_kj_per_mol": -8}
{"distance_angstrom": 5.82, "energy_kj_per_mol": -5}
{"distance_angstrom": 6.82, "energy_kj_per_mol": -2}
{"distance_angstrom": 7.82, "energy_kj_per_mol": -1}
{"distance_angstrom": 9.82, "energy_kj_per_mol": 0}

furan, c1ccoc1 and benzonitrile, N#Cc1ccccc1, C···C

{"distance_angstrom": 2.90, "energy_kj_per_mol": -7}
{"distance_angstrom": 3.10, "energy_kj_per_mol": -15}
{"distance_angstrom": 3.30, "energy_kj_per_mol": -17}
{"distance_angstrom": 3.50, "energy_kj_per_mol": -16}
{"distance_angstrom": 3.70, "energy_kj_per_mol": -14}
{"distance_angstrom": 4.00, "energy_kj_per_mol": -11}
{"distance_angstrom": 4.30, "energy_kj_per_mol": -8}
{"distance_angstrom": 4.80, "energy_kj_per_mol": -5}
{"distance_angstrom": 5.30, "energy_kj_per_mol": -3}
{"distance_angstrom": 6.30, "energy_kj_per_mol": -1}
{"distance_angstrom": 7.30, "energy_kj_per_mol": 0}
{"distance_angstrom": 9.30, "energy_kj_per_mol": 0}

O=C(O)C=S and thiophene, c1ccsc1, S···S

{"distance_angstrom": 2.97, "energy_kj_per_mol": -12}
{"distance_angstrom": 3.17, "energy_kj_per_mol": -24}
{"distance_angstrom": 3.37, "energy_kj_per_mol": -27}
{"distance_angstrom": 3.57, "energy_kj_per_mol": -25}
{"distance_angstrom": 3.77, "energy_kj_per_mol": -22}
{"distance_angstrom": 4.07, "energy_kj_per_mol": -17}
{"distance_angstrom": 4.37, "energy_kj_per_mol": -13}
{"distance_angstrom": 4.87, "energy_kj_per_mol": -8}
{"distance_angstrom": 5.37, "energy_kj_per_mol": -4}
{"distance_angstrom": 6.37, "energy_kj_per_mol": -2}
{"distance_angstrom": 7.37, "energy_kj_per_mol": -1}
{"distance_angstrom": 9.37, "energy_kj_per_mol": 0}

CO[C@@H](C)CO and methane, C, C···C

{"distance_angstrom": 3.29, "energy_kj_per_mol": -2}
{"distance_angstrom": 3.49, "energy_kj_per_mol": -6}
{"distance_angstrom": 3.69, "energy_kj_per_mol": -7}
{"distance_angstrom": 3.89, "energy_kj_per_mol": -6}
{"distance_angstrom": 4.09, "energy_kj_per_mol": -5}
{"distance_angstrom": 4.39, "energy_kj_per_mol": -4}
{"distance_angstrom": 4.69, "energy_kj_per_mol": -3}
{"distance_angstrom": 5.19, "energy_kj_per_mol": -1}
{"distance_angstrom": 5.69, "energy_kj_per_mol": -1}
{"distance_angstrom": 6.69, "energy_kj_per_mol": 0}
{"distance_angstrom": 7.69, "energy_kj_per_mol": 0}
{"distance_angstrom": 9.69, "energy_kj_per_mol": 0}